Computed conformers (isolated molecules, atoms numbered as in the SMILES, hydrogens last, machine-learned potential, ±0.4 kJ/mol):

COCC/C(CC(C)=O)=N/O:

| conformer | shape | ΔE (kJ/mol) |
| --- | --- | --- |
| 1 | C1-O2-C3-C4 176°; O2-C3-C4-C5 -55°; C3-C4-C5-C6 -49°; C4-C5-C6-C7 86°; C5-C6-C7-C8 59° | 0.0 |
| 2 | C1-O2-C3-C4 -172°; O2-C3-C4-C5 72°; C3-C4-C5-C6 -61°; C4-C5-C6-C7 84°; C5-C6-C7-C8 -163° | 1.9 |
| 3 | C1-O2-C3-C4 -176°; O2-C3-C4-C5 60°; C3-C4-C5-C6 -73°; C4-C5-C6-C7 91°; C5-C6-C7-C8 31° | 6.0 |
| 4 | C1-O2-C3-C4 -81°; O2-C3-C4-C5 -70°; C3-C4-C5-C6 52°; C4-C5-C6-C7 47°; C5-C6-C7-C8 -158° | 8.9 |
| 5 | C1-O2-C3-C4 180°; O2-C3-C4-C5 -54°; C3-C4-C5-C6 -47°; C4-C5-C6-C7 -73°; C5-C6-C7-C8 -89° | 10.4 |

COCC/C(CC(C)=O)=N\O:

| conformer | shape | ΔE (kJ/mol) |
| --- | --- | --- |
| 1 | C1-O2-C3-C4 177°; O2-C3-C4-C5 -61°; C3-C4-C5-C6 -37°; C4-C5-C6-C7 82°; C5-C6-C7-C8 56° | 0.0 |
| 2 | C1-O2-C3-C4 173°; O2-C3-C4-C5 -70°; C3-C4-C5-C6 55°; C4-C5-C6-C7 -78°; C5-C6-C7-C8 160° | 1.3 |
| 3 | C1-O2-C3-C4 177°; O2-C3-C4-C5 -63°; C3-C4-C5-C6 95°; C4-C5-C6-C7 67°; C5-C6-C7-C8 -178° | 3.0 |
| 4 | C1-O2-C3-C4 178°; O2-C3-C4-C5 -64°; C3-C4-C5-C6 98°; C4-C5-C6-C7 -81°; C5-C6-C7-C8 -54° | 5.4 |
| 5 | C1-O2-C3-C4 -178°; O2-C3-C4-C5 -62°; C3-C4-C5-C6 -22°; C4-C5-C6-C7 -68°; C5-C6-C7-C8 -168° | 6.1 |

CC[C@@H]1CO[C@@H]([N+](=O)[O-])C1:

| conformer | shape | ΔE (kJ/mol) |
| --- | --- | --- |
| 1 | C1-C2-C3-C4 -178°; O5-C6-N7-O8 23° | 0.0 |
| 2 | C1-C2-C3-C4 -63°; O5-C6-N7-O8 -159° | 0.1 |
| 3 | C1-C2-C3-C4 -71°; O5-C6-N7-O8 29° | 4.7 |
| 4 | C1-C2-C3-C4 -175°; O5-C6-N7-O8 28° | 5.2 |
| 5 | C1-C2-C3-C4 56°; O5-C6-N7-O8 -155° | 6.5 |

CC(=O)N[C@@H](c1snnc1CNN)C(C)C:

| conformer | shape | ΔE (kJ/mol) |
| --- | --- | --- |
| 1 | C1-C2-N4-C5 -177°; C2-N4-C5-C6 121°; N4-C5-C6-S7 -118°; N9-C10-C11-N12 116°; C10-C11-N12-N13 -66° | 0.0 |
| 2 | C1-C2-N4-C5 -172°; C2-N4-C5-C6 154°; N4-C5-C6-S7 -135°; N9-C10-C11-N12 68°; C10-C11-N12-N13 59° | 1.9 |
| 3 | C1-C2-N4-C5 -174°; C2-N4-C5-C6 128°; N4-C5-C6-S7 -138°; N9-C10-C11-N12 121°; C10-C11-N12-N13 -64° | 6.0 |
| 4 | C1-C2-N4-C5 19°; C2-N4-C5-C6 107°; N4-C5-C6-S7 174°; N9-C10-C11-N12 -113°; C10-C11-N12-N13 -176°; hydrogen bond N13-H···O3 2.27 Å | 21.6 |
| 5 | C1-C2-N4-C5 -175°; C2-N4-C5-C6 144°; N4-C5-C6-S7 55°; N9-C10-C11-N12 -88°; C10-C11-N12-N13 60° | 23.0 |

COCC/C=C/c1ccccc1:

| conformer | shape | ΔE (kJ/mol) |
| --- | --- | --- |
| 1 | C1-O2-C3-C4 -180°; O2-C3-C4-C5 63°; C3-C4-C5-C6 120°; C5-C6-C7-C8 -9° | 0.0 |
| 2 | C1-O2-C3-C4 -179°; O2-C3-C4-C5 -62°; C3-C4-C5-C6 -121°; C5-C6-C7-C8 164° | 0.1 |
| 3 | C1-O2-C3-C4 179°; O2-C3-C4-C5 175°; C3-C4-C5-C6 116°; C5-C6-C7-C8 168° | 1.1 |
| 4 | C1-O2-C3-C4 178°; O2-C3-C4-C5 176°; C3-C4-C5-C6 116°; C5-C6-C7-C8 11° | 1.2 |
| 5 | C1-O2-C3-C4 180°; O2-C3-C4-C5 -65°; C3-C4-C5-C6 120°; C5-C6-C7-C8 13° | 3.1 |

COCC/C=C\c1ccccc1:

| conformer | shape | ΔE (kJ/mol) |
| --- | --- | --- |
| 1 | C1-O2-C3-C4 -179°; O2-C3-C4-C5 67°; C3-C4-C5-C6 -116°; C5-C6-C7-C8 -138° | 0.0 |
| 2 | C1-O2-C3-C4 -180°; O2-C3-C4-C5 64°; C3-C4-C5-C6 138°; C5-C6-C7-C8 39° | 1.3 |